Computed bonds broken and formed (isolated molecules, 298.15 K, bond dissociation enthalpies in kJ/mol, machine-learned potential, ±1.9 kJ/mol)

CSCC(C)(C)Cl + water (O) → CSCC(C)(Cl)CO + hydrogen ([H][H]): ΔH 82.0 kJ/mol
  broken: C-H in CSCC(C)(C)Cl 426.5, O-H in water (O) 496.4
  formed: C-O in CSCC(C)(Cl)CO 405.5, H-H in hydrogen ([H][H]) 435.4